C56 fullerenes with a closed shell (from a machine-learned potential, ±4 kcal/mol), computed:

| cage | pairs of pentagons that share an edge | roundness (shortest over longest axis) | energy above the lowest C56 cage with a closed shell (kcal/mol) |
| --- | --- | --- | --- |
| C56 no. 915 | 5 | 0.80 | 27.3 |
| C56 no. 892 | 6 | 0.85 | 48.6 |
| C56 no. 529 | 7 | 0.79 | 61.4 |
| C56 no. 269 | 8 | 0.68 | 88.6 |
| C56 no. 587 | 8 | 0.75 | 101.3 |
| C56 no. 225 | 8 | 0.66 | 106.0 |
| C56 no. 383 | 9 | 0.73 | 106.7 |
| C56 no. 146 | 11 | 0.71 | 142.9 |
| C56 no. 113 | 10 | 0.63 | 150.7 |
| C56 no. 56 | 11 | 0.63 | 162.5 |
| C56 no. 125 | 11 | 0.60 | 162.8 |
| C56 no. 6 | 14 | 0.51 | 220.0 |

C60 fullerenes with a closed shell (from a machine-learned potential, ±17 kJ/mol):

| cage | pairs of pentagons that share an edge | roundness (shortest over longest axis) | energy above the lowest C60 cage with a closed shell (kJ/mol) |
| --- | --- | --- | --- |
| C60 no. 1048 | 9 | 0.68 | 925 |
| C60 no. 1419 | 7 | 0.69 | 761 |
| C60 no. 251 | 8 | 0.67 | 755 |
| C60 no. 1496 | 6 | 0.68 | 595 |

C60 fullerenes with a closed shell (from a machine-learned potential, ±4 kcal/mol):

C60 no. 1641: pairs of pentagons that share an edge 5; roundness (shortest over longest axis) 0.80; energy above the lowest C60 cage with a closed shell 109.4 kcal/mol. C60 no. 1608: pairs of pentagons that share an edge 6; roundness (shortest over longest axis) 0.76; energy above the lowest C60 cage with a closed shell 126.3 kcal/mol. C60 no. 1753: pairs of pentagons that share an edge 6; roundness (shortest over longest axis) 0.80; energy above the lowest C60 cage with a closed shell 137.6 kcal/mol. C60 no. 1471: pairs of pentagons that share an edge 6; roundness (shortest over longest axis) 0.73; energy above the lowest C60 cage with a closed shell 141.5 kcal/mol. C60 no. 531: pairs of pentagons that share an edge 7; roundness (shortest over longest axis) 0.70; energy above the lowest C60 cage with a closed shell 158.5 kcal/mol. C60 no. 933: pairs of pentagons that share an edge 7; roundness (shortest over longest axis) 0.66; energy above the lowest C60 cage with a closed shell 163.9 kcal/mol. C60 no. 357: pairs of pentagons that share an edge 8; roundness (shortest over longest axis) 0.70; energy above the lowest C60 cage with a closed shell 165.6 kcal/mol. C60 no. 1435: pairs of pentagons that share an edge 7; roundness (shortest over longest axis) 0.72; energy above the lowest C60 cage with a closed shell 172.6 kcal/mol. C60 no. 1468: pairs of pentagons that share an edge 7; roundness (shortest over longest axis) 0.68; energy above the lowest C60 cage with a closed shell 174.1 kcal/mol. C60 no. 1013: pairs of pentagons that share an edge 8; roundness (shortest over longest axis) 0.74; energy above the lowest C60 cage with a closed shell 174.9 kcal/mol. C60 no. 471: pairs of pentagons that share an edge 8; roundness (shortest over longest axis) 0.63; energy above the lowest C60 cage with a closed shell 177.4 kcal/mol. C60 no. 425: pairs of pentagons that share an edge 8; roundness (shortest over longest axis) 0.66; energy above the lowest C60 cage with a closed shell 185.7 kcal/mol. C60 no. 773: pairs of pentagons that share an edge 8; roundness (shortest over longest axis) 0.69; energy above the lowest C60 cage with a closed shell 186.4 kcal/mol. C60 no. 410: pairs of pentagons that share an edge 9; roundness (shortest over longest axis) 0.64; energy above the lowest C60 cage with a closed shell 194.0 kcal/mol. C60 no. 695: pairs of pentagons that share an edge 10; roundness (shortest over longest axis) 0.75; energy above the lowest C60 cage with a closed shell 204.1 kcal/mol. C60 no. 495: pairs of pentagons that share an edge 9; roundness (shortest over longest axis) 0.65; energy above the lowest C60 cage with a closed shell 206.1 kcal/mol. C60 no. 908: pairs of pentagons that share an edge 9; roundness (shortest over longest axis) 0.71; energy above the lowest C60 cage with a closed shell 208.1 kcal/mol. C60 no. 238: pairs of pentagons that share an edge 10; roundness (shortest over longest axis) 0.61; energy above the lowest C60 cage with a closed shell 233.6 kcal/mol. C60 no. 99: pairs of pentagons that share an edge 10; roundness (shortest over longest axis) 0.59; energy above the lowest C60 cage with a closed shell 240.1 kcal/mol. C60 no. 249: pairs of pentagons that share an edge 12; roundness (shortest over longest axis) 0.59; energy above the lowest C60 cage with a closed shell 289.3 kcal/mol.

Isomers of C50 with a closed shell (machine-learned potential, ±0.17 eV):

cage,pairs of pentagons that share an edge,roundness (shortest over longest axis),energy above the lowest C50 cage with a closed shell (eV)
C50 no. 201,8,0.82,2.82
C50 no. 241,8,0.86,2.82
C50 no. 35,11,0.64,5.74
C50 no. 20,11,0.63,5.87

Isomers of C54 with a closed shell (from a machine-learned potential, ±17 kJ/mol):

cage	pairs of pentagons that share an edge	roundness (shortest over longest axis)	energy above the lowest C54 cage with a closed shell (kJ/mol)
C54 no. 550	7	0.87	252
C54 no. 238	8	0.75	344
C54 no. 445	8	0.74	379
C54 no. 352	9	0.80	394
C54 no. 487	8	0.75	399
C54 no. 295	9	0.71	407
C54 no. 488	8	0.74	431
C54 no. 211	9	0.63	487
C54 no. 297	10	0.73	493
C54 no. 139	10	0.66	519
C54 no. 153	9	0.64	526
C54 no. 25	12	0.62	685

Isomers of C56 with a closed shell (machine-learned potential, ±0.17 eV):

C56 no. 706: pairs of pentagons that share an edge 9; roundness (shortest over longest axis) 0.73; energy above the lowest C56 cage with a closed shell 5.07 eV. C56 no. 155: pairs of pentagons that share an edge 9; roundness (shortest over longest axis) 0.66; energy above the lowest C56 cage with a closed shell 5.06 eV. C56 no. 437: pairs of pentagons that share an edge 10; roundness (shortest over longest axis) 0.63; energy above the lowest C56 cage with a closed shell 6.65 eV. C56 no. 778: pairs of pentagons that share an edge 7; roundness (shortest over longest axis) 0.79; energy above the lowest C56 cage with a closed shell 3.67 eV. C56 no. 467: pairs of pentagons that share an edge 7; roundness (shortest over longest axis) 0.76; energy above the lowest C56 cage with a closed shell 2.99 eV. C56 no. 566: pairs of pentagons that share an edge 6; roundness (shortest over longest axis) 0.78; energy above the lowest C56 cage with a closed shell 2.33 eV. C56 no. 841: pairs of pentagons that share an edge 6; roundness (shortest over longest axis) 0.82; energy above the lowest C56 cage with a closed shell 1.81 eV. C56 no. 880: pairs of pentagons that share an edge 7; roundness (shortest over longest axis) 0.78; energy above the lowest C56 cage with a closed shell 3.25 eV. C56 no. 357: pairs of pentagons that share an edge 9; roundness (shortest over longest axis) 0.71; energy above the lowest C56 cage with a closed shell 5.02 eV. C56 no. 651: pairs of pentagons that share an edge 8; roundness (shortest over longest axis) 0.65; energy above the lowest C56 cage with a closed shell 4.25 eV. C56 no. 762: pairs of pentagons that share an edge 8; roundness (shortest over longest axis) 0.68; energy above the lowest C56 cage with a closed shell 4.74 eV. C56 no. 619: pairs of pentagons that share an edge 9; roundness (shortest over longest axis) 0.77; energy above the lowest C56 cage with a closed shell 4.88 eV. C56 no. 744: pairs of pentagons that share an edge 7; roundness (shortest over longest axis) 0.75; energy above the lowest C56 cage with a closed shell 3.71 eV. C56 no. 182: pairs of pentagons that share an edge 8; roundness (shortest over longest axis) 0.74; energy above the lowest C56 cage with a closed shell 3.24 eV. C56 no. 901: pairs of pentagons that share an edge 6; roundness (shortest over longest axis) 0.80; energy above the lowest C56 cage with a closed shell 1.94 eV. C56 no. 516: pairs of pentagons that share an edge 10; roundness (shortest over longest axis) 0.69; energy above the lowest C56 cage with a closed shell 5.86 eV. C56 no. 241: pairs of pentagons that share an edge 9; roundness (shortest over longest axis) 0.73; energy above the lowest C56 cage with a closed shell 4.45 eV. C56 no. 329: pairs of pentagons that share an edge 10; roundness (shortest over longest axis) 0.60; energy above the lowest C56 cage with a closed shell 6.62 eV. C56 no. 451: pairs of pentagons that share an edge 8; roundness (shortest over longest axis) 0.71; energy above the lowest C56 cage with a closed shell 4.61 eV. C56 no. 468: pairs of pentagons that share an edge 8; roundness (shortest over longest axis) 0.75; energy above the lowest C56 cage with a closed shell 4.26 eV.